Calculated reaction enthalpies from bond strengths (gas phase, 298.15 K, bond dissociation enthalpies in kJ/mol, ±3 kJ/mol)

CC(=O)Nc1cccc(S(=O)(=O)NCCN)c1 + Cl → CC(=O)Nc1cccc(S(=O)(=O)NCC(N)Cl)c1 + [H][H]; broken C-H in CC(=O)Nc1cccc(S(=O)(=O)NCCN)c1 387.6, Cl-H in Cl 431.1; formed C-Cl in CC(=O)Nc1cccc(S(=O)(=O)NCC(N)Cl)c1 332.0, H-H in [H][H] 435.4; ΔH 818.7 - 767.4 = 51.3 kJ/mol